## Conformers of C=C(C)c1ccc(Cc2ccccc2)cc1, computed (gas phase, atoms numbered as in the SMILES, hydrogens last, ±0.4 kJ/mol)

| conformer | shape | energy above the lowest (kJ/mol) |
| --- | --- | --- |
| 1 | C1-C2-C4-C5 -153°; C6-C7-C8-C9 126°; C7-C8-C9-C10 -61° | 0.0 |
| 2 | C1-C2-C4-C5 154°; C6-C7-C8-C9 124°; C7-C8-C9-C10 -61° | 0.0 |
| 3 | C1-C2-C4-C5 28°; C6-C7-C8-C9 122°; C7-C8-C9-C10 117° | 0.2 |
| 4 | C1-C2-C4-C5 -152°; C6-C7-C8-C9 -107°; C7-C8-C9-C10 -113° | 0.5 |
| 5 | C1-C2-C4-C5 30°; C6-C7-C8-C9 78°; C7-C8-C9-C10 -101° | 1.2 |